Acidities, computed (gas phase, 298.15 K, machine-learned potential, ±0.6 kcal/mol)

CC(=O)c1cc(C(=O)O)nc(C(C)=O)n1:

ion formed	atom	deprotonation enthalpy (kcal/mol)
CC(=O)c1cc(C(=O)[O-])nc(C(C)=O)n1	O	328.9
[CH2-]C(=O)c1cc(C(=O)O)nc(C(C)=O)n1	C	341.6
[CH2-]C(=O)c1nc(C(C)=O)cc(C(=O)O)n1	C	344.9

O=C(O)N(C(=O)O)c1ccco1:

ion formed	atom	deprotonation enthalpy (kcal/mol)
O=C([O-])N(C(=O)O)c1ccco1	O	313.2